Heats of reaction, computed (isolated molecules, 298.15 K, from a machine-learned potential, ±3 kJ/mol):

reaction: type | reaction enthalpy (kJ/mol)
- NC(=O)C1C=COC(Cl)C1 -> NC(=O)C1C=COC=C1 + Cl: reverse of the addition of hydrogen chloride to the C=C bond | 55.9
- CC1C=COC=C1 + NC=O -> NC(=O)C1C=COC=C1 + C: reverse of the exchange of groups with methane | -34.1
- NC(=O)C1C=COC(Br)C1 -> NC(=O)C1C=COC=C1 + Br: reverse of the addition of hydrogen bromide to the C=C bond | 62.4
- NC(=O)C1C=COCC1O -> NC(=O)C1C=COC=C1 + O: reverse of the addition of water to the C=C bond | 39.6
- NC(=O)C1C=COC(O)C1 -> NC(=O)C1C=COC=C1 + O: reverse of the addition of water to the C=C bond | 57.4
- NC(=O)C1(Cl)C=COC=C1 + Cl -> NC(=O)C1C=COC=C1 + ClCl: reverse of the chlorination of a saturated carbon | 128.6
- N + O=C(O)C1C=COC=C1 -> NC(=O)C1C=COC=C1 + O: reverse of the hydrolysis of the C(=O)-N bond | -9.4
- NC(=O)C1C=COC(Br)C1Br -> NC(=O)C1C=COC=C1 + BrBr: reverse of the addition of bromine to the C=C bond | 104.9